Bond lengths and angles of Cl[C@@H]1CS[C@H]2CCC[C@]12NCN1CCCC[C@@H]1Br (computed, isolated molecules, atoms numbered as in the SMILES, hydrogens last)

| bond | length (Å) |
| --- | --- |
| Cl1-C2 | 1.797 |
| C2-C3 | 1.538 |
| C3-S4 | 1.845 |
| S4-C5 | 1.807 |
| C5-C6 | 1.520 |
| C6-C7 | 1.560 |
| C7-C8 | 1.551 |
| C8-C9 | 1.523 |
| C9-N10 | 1.463 |
| N10-C11 | 1.432 |
| C11-N12 | 1.458 |
| N12-C13 | 1.461 |
| C13-C14 | 1.518 |
| C14-C15 | 1.523 |
| C15-C16 | 1.522 |
| C16-C17 | 1.513 |
| C17-Br18 | 2.091 |
| C9-C2 | 1.529 |
| C17-N12 | 1.389 |
| C9-C5 | 1.527 |

| angle | value (degrees) |
| --- | --- |
| Cl1-C2-C3 | 110.3 |
| Cl1-C2-C9 | 112.3 |
| C3-C2-C9 | 105.4 |
| C2-C3-S4 | 108.7 |
| C3-S4-C5 | 91.5 |
| S4-C5-C6 | 123.7 |
| S4-C5-C9 | 105.4 |
| C6-C5-C9 | 104.0 |
| C5-C6-C7 | 102.1 |
| C6-C7-C8 | 106.7 |
| C7-C8-C9 | 102.6 |
| C8-C9-N10 | 113.3 |
| C8-C9-C2 | 123.4 |
| C8-C9-C5 | 99.7 |